Isomers of C13H16F3NO, calculated (gas phase, 298.15 K, ±3 kJ/mol):

| isomer | relative enthalpy (kJ/mol) |
| --- | --- |
| CC(C)(C)c1cccc(NC(=O)CC(F)(F)F)c1 | 0 |
| CCC/N=C(\Cc1ccc(C(F)(F)F)cc1)OC | 114 |
| CC(C)(C)[C@H](Cc1ccc(C(F)(F)F)cc1)N=O | 260 |